Computed conformers of O=C(O)[C@@H](CS(=O)(=O)c1cnn(C(=O)O)c1[C@@H](F)S)c1nnsn1 (gas phase, atoms numbered as in the SMILES, hydrogens last, ±0.1 kcal/mol)

| conformer | shape | ΔE (kcal/mol) |
| --- | --- | --- |
| 1 | O1-C2-O3-H25 -3°; O1-C2-C4-C5 138°; C2-C4-C5-S6 -71°; C4-C5-S6-O7 63°; C5-S6-C9-C10 -107°; hydrogen bond O15-H···N11 1.93 Å | 0.00 |
| 2 | O1-C2-O3-H25 -2°; O1-C2-C4-C5 -5°; C2-C4-C5-S6 85°; C4-C5-S6-O7 47°; C5-S6-C9-C10 102°; hydrogen bond O15-H···N11 1.89 Å | 2.89 |
| 3 | O1-C2-O3-H25 0°; O1-C2-C4-C5 -128°; C2-C4-C5-S6 -168°; C4-C5-S6-O7 163°; C5-S6-C9-C10 115° | 3.95 |
| 4 | O1-C2-O3-H25 -1°; O1-C2-C4-C5 128°; C2-C4-C5-S6 -67°; C4-C5-S6-O7 -66°; C5-S6-C9-C10 96°; hydrogen bond O15-H···N11 1.95 Å | 4.22 |
| 5 | O1-C2-O3-H25 -2°; O1-C2-C4-C5 160°; C2-C4-C5-S6 -74°; C4-C5-S6-O7 42°; C5-S6-C9-C10 -86°; hydrogen bond O15-H···N11 1.92 Å | 4.54 |